## Calculated conformers of BrCOCc1ccncc1 (isolated molecules, atoms numbered as in the SMILES, hydrogens last, ±0.004 eV)

conformer,shape,energy above the lowest (eV)
1,Br1-C2-O3-C4 -69°; C2-O3-C4-C5 -63°; O3-C4-C5-C6 -49°,0.000
2,Br1-C2-O3-C4 -74°; C2-O3-C4-C5 174°; O3-C4-C5-C6 -48°,0.031
3,Br1-C2-O3-C4 70°; C2-O3-C4-C5 -99°; O3-C4-C5-C6 -39°,0.089
4,Br1-C2-O3-C4 -179°; C2-O3-C4-C5 71°; O3-C4-C5-C6 -147°,0.205
5,Br1-C2-O3-C4 -178°; C2-O3-C4-C5 -179°; O3-C4-C5-C6 0°,0.218